**Electron affinities of radicals, computed (isolated molecules, 298.15 K, ±0.5 kcal/mol)**

| radical | anion | electron affinity (kcal/mol) |
| --- | --- | --- |
| [CH2]C(=O)NC1CCN(SC)CC1 | [CH2-]C(=O)NC1CCN(SC)CC1 | 39.9 |
| [CH2]C(=O)OC1CCN(SC)CC1 | [CH2-]C(=O)OC1CCN(SC)CC1 | 43.7 |
| CSN1CC[C](S(C)(=O)=O)CC1 | CSN1CC[C-](S(C)(=O)=O)CC1 | 47.0 |
| CSN1CCC([S])CC1 | CSN1CCC([S-])CC1 | 53.8 |
| [CH2]S(=O)(=O)C1CCN(SC)CC1 | [CH2-]S(=O)(=O)C1CCN(SC)CC1 | 55.8 |
| CSN1CCC([N]C(C)=O)CC1 | CSN1CCC([N-]C(C)=O)CC1 | 67.2 |